## Conformers, calculated (gas phase, atoms numbered as in the SMILES, hydrogens last, machine-learned potential, ±0.4 kJ/mol)

### CC(C)(C)c1nccc(CN)n1

conformer,shape,relative energy (kJ/mol)
1,C1-C2-C5-N6 -65°; C8-C9-C10-N11 -129°; C9-C10-N11-H26 63°,0.0
2,C1-C2-C5-N6 -178°; C8-C9-C10-N11 -15°; C9-C10-N11-H26 167°,0.4
3,C1-C2-C5-N6 150°; C8-C9-C10-N11 14°; C9-C10-N11-H26 74°,1.6

### O=C(O[C@H]1CCCSC1)/C(=N\O)c1cccnc1

conformer,shape,relative energy (kJ/mol)
1,O1-C2-O3-C4 3°; C2-O3-C4-C5 81°; O1-C2-C10-N11 -97°; C10-N11-O12-H28 178°; C2-C10-C13-C14 172°; O3 on C4 equatorial,0.0
2,O1-C2-O3-C4 -2°; C2-O3-C4-C5 86°; O1-C2-C10-N11 98°; C10-N11-O12-H28 -178°; C2-C10-C13-C14 -179°; O3 on C4 equatorial,0.1
3,O1-C2-O3-C4 4°; C2-O3-C4-C5 83°; O1-C2-C10-N11 -99°; C10-N11-O12-H28 178°; C2-C10-C13-C14 -10°; O3 on C4 equatorial,0.6
4,O1-C2-O3-C4 2°; C2-O3-C4-C5 162°; O1-C2-C10-N11 -92°; C10-N11-O12-H28 180°; C2-C10-C13-C14 -159°; O3 on C4 axial,2.3
5,O1-C2-O3-C4 3°; C2-O3-C4-C5 -66°; O1-C2-C10-N11 -97°; C10-N11-O12-H28 178°; C2-C10-C13-C14 -5°; O3 on C4 equatorial,9.6

### O[C@H]1CC[C@@H](Br)C1

conformer,shape,relative energy (kJ/mol)
1,H8-O1-C2-C3 -61°,0.0
2,H8-O1-C2-C3 66°,9.3
3,H8-O1-C2-C3 -59°,9.8